**Electron affinities of radicals, calculated (gas phase, 298.15 K, ±2 kJ/mol)**

{"radical": "CS[C](C(=O)O)C(=O)O", "anion": "CS[C-](C(=O)O)C(=O)O", "electron_affinity_kj_per_mol": 318}
{"radical": "CSC(C([O])=O)C(=O)O", "anion": "CSC(C(=O)[O-])C(=O)O", "electron_affinity_kj_per_mol": 363}
{"radical": "N#C[C](C(=O)O)C(=O)O", "anion": "N#C[C-](C(=O)O)C(=O)O", "electron_affinity_kj_per_mol": 397}
{"radical": "N#CC(C([O])=O)C(=O)O", "anion": "N#CC(C(=O)[O-])C(=O)O", "electron_affinity_kj_per_mol": 502}
{"radical": "N#Cc1ccc([C](C(=O)O)C(=O)O)cc1", "anion": "N#Cc1ccc([C-](C(=O)O)C(=O)O)cc1", "electron_affinity_kj_per_mol": 345}
{"radical": "N#Cc1ccc(C(C([O])=O)C(=O)O)cc1", "anion": "N#Cc1ccc(C(C(=O)[O-])C(=O)O)cc1", "electron_affinity_kj_per_mol": 481}
{"radical": "NC[C](C(=O)O)C(=O)O", "anion": "NC[C-](C(=O)O)C(=O)O", "electron_affinity_kj_per_mol": 292}
{"radical": "NCC(C([O])=O)C(=O)O", "anion": "NCC(C(=O)[O-])C(=O)O", "electron_affinity_kj_per_mol": 431}
{"radical": "O=C(O)[C](C(=O)O)C(=O)O", "anion": "O=C(O)[C-](C(=O)O)C(=O)O", "electron_affinity_kj_per_mol": 431}
{"radical": "[O]C(=O)C(C(=O)O)C(F)F", "anion": "O=C([O-])C(C(=O)O)C(F)F", "electron_affinity_kj_per_mol": 469}
{"radical": "O=C(O)[C](C(=O)O)C(F)F", "anion": "O=C(O)[C-](C(=O)O)C(F)F", "electron_affinity_kj_per_mol": 372}
{"radical": "[O]C(=O)C(C(=O)O)C1CO1", "anion": "O=C([O-])C(C(=O)O)C1CO1", "electron_affinity_kj_per_mol": 453}
{"radical": "O=C(O)[C](C(=O)O)C1CO1", "anion": "O=C(O)[C-](C(=O)O)C1CO1", "electron_affinity_kj_per_mol": 318}
{"radical": "[O]C(=O)C(C(=O)O)c1ccc(Cl)cc1", "anion": "O=C([O-])C(C(=O)O)c1ccc(Cl)cc1", "electron_affinity_kj_per_mol": 461}
{"radical": "O=C(O)[C](C(=O)O)c1ccc(Cl)cc1", "anion": "O=C(O)[C-](C(=O)O)c1ccc(Cl)cc1", "electron_affinity_kj_per_mol": 328}